## Bond dissociation enthalpy by substituent, computed (isolated molecules, 298.15 K, ±0.5 kcal/mol)

substituent: molecule; product; bond dissociation enthalpy (kcal/mol)
tert-butyl: C=Cc1ncc(C(C)(C)C)cn1; C=Cc1n[c]c(C(C)(C)C)cn1 + [H]; 104.2
methoxy: C=Cc1ncc(OC)cn1; C=Cc1n[c]c(OC)cn1 + [H]; 104.5
cyclopropyl: C=Cc1ncc(C2CC2)cn1; C=Cc1n[c]c(C2CC2)cn1 + [H]; 104.6
methyl: C=Cc1ncc(C)cn1; C=Cc1n[c]c(C)cn1 + [H]; 105.4
methylsulfonyl: C=Cc1ncc(S(C)(=O)=O)cn1; C=Cc1n[c]c(S(C)(=O)=O)cn1 + [H]; 107.2

methoxy: COc1cccc(C(=O)NCC(=O)O)c1; COc1cccc(C(=O)N[CH]C(=O)O)c1 + [H]; 83.4
hydroxy: O=C(O)CNC(=O)c1cccc(O)c1; O=C(O)[CH]NC(=O)c1cccc(O)c1 + [H]; 83.5
mercapto: O=C(O)CNC(=O)c1cccc(S)c1; O=C(O)[CH]NC(=O)c1cccc(S)c1 + [H]; 83.7
formyl: O=Cc1cccc(C(=O)NCC(=O)O)c1; O=Cc1cccc(C(=O)N[CH]C(=O)O)c1 + [H]; 84.0
methylsulfonyl: CS(=O)(=O)c1cccc(C(=O)NCC(=O)O)c1; CS(=O)(=O)c1cccc(C(=O)N[CH]C(=O)O)c1 + [H]; 84.2

isopropyl: CC(C)c1ccc2cc(O)oc2c1; CC(C)c1c[c]c2cc(O)oc2c1 + [H]; 113.3
aminomethyl: NCc1ccc2cc(O)oc2c1; NCc1c[c]c2cc(O)oc2c1 + [H]; 113.4
mercapto: Oc1cc2ccc(S)cc2o1; Oc1cc2[c]cc(S)cc2o1 + [H]; 113.5
phenyl: Oc1cc2ccc(-c3ccccc3)cc2o1; Oc1cc2[c]cc(-c3ccccc3)cc2o1 + [H]; 113.5
methylsulfonyl: CS(=O)(=O)c1ccc2cc(O)oc2c1; CS(=O)(=O)c1c[c]c2cc(O)oc2c1 + [H]; 114.1